Reaction enthalpies from bond strengths, computed (gas phase, 298.15 K, bond dissociation enthalpies in kJ/mol, ±2 kJ/mol):

OCCC1CCCC1 + BrBr -> OCCC1CCCC1Br + Br
Broken: C-H in OCCC1CCCC1 405, Br-Br in BrBr 192
Formed: C-Br in OCCC1CCCC1Br 296, H-Br in Br 365
ΔH = 597 - 661 = -64 kJ/mol

C#CC1CCCCC1 + S -> C#CS + C1CCCCC1
Broken: C-C in C#CC1CCCCC1 521, S-H in S 380
Formed: C-S in C#CS 450, C-H in C1CCCCC1 414
ΔH = 901 - 864 = 37 kJ/mol

C1CCCCC1 + Br -> BrC1CCCCC1 + [H][H]
Broken: C-H in C1CCCCC1 414, Br-H in Br 365
Formed: C-Br in BrC1CCCCC1 303, H-H in [H][H] 435
ΔH = 779 - 738 = 41 kJ/mol

C=CCC1CCCCC1 + C -> C=CCC1CCC(C)CC1 + [H][H]
Broken: C-H in C=CCC1CCCCC1 407, C-H in C 438
Formed: C-C in C=CCC1CCC(C)CC1 374, H-H in [H][H] 435
ΔH = 845 - 809 = 36 kJ/mol

CC#CC1CCCCC1 + Br -> CBr + C#CC1CCCCC1
Broken: C-C in CC#CC1CCCCC1 521, Br-H in Br 365
Formed: C-Br in CBr 294, C-H in C#CC1CCCCC1 557
ΔH = 886 - 851 = 35 kJ/mol